**Calculated geometry and vibrations (isolated molecules, Å, at the energy minimum)**

CS(=O)(=O)CC(N)CS(C)(=O)=O, C5H13NO4S2

Vibrational wavenumbers, cm⁻¹: 22, 36, 58, 114, 160, 171, 193, 198, 209, 258, 298, 307, 330, 347, 364, 379, 405, 458, 476, 502, 533, 548, 712, 755, 780, 795, 875, 878, 935, 967, 972, 981, 984, 1029, 1050, 1095, 1158, 1177, 1187, 1212, 1264, 1288, 1307, 1355, 1358, 1364, 1371, 1394, 1433, 1450, 1455, 1460, 1463, 1463, 1465, 1673, 3004, 3061, 3063, 3064, 3068, 3128, 3141, 3168, 3169, 3176, 3178, 3481, 3565
Zero-point energy: 524.8 kJ/mol
Entropy at 298.15 K (vibrations below 60 cm^-1 counted as 60): 491.5 J/(mol K)
Rotational constants (GHz): 1.394, 0.412, 0.371

25
CS(=O)(=O)CC(N)CS(C)(=O)=O
H 2.561 0.337 -1.408
H -1.295 0.792 -2.168
H -0.776 -0.379 3.820
H 0.984 -0.707 1.786
H -2.095 0.816 3.697
C 0.955 0.224 -0.185
H 0.356 1.030 -0.626
C -1.368 -0.197 -2.611
H -0.375 -1.508 -0.320
H 1.284 1.046 1.786
O 1.184 -0.155 -3.120
H -1.597 -0.121 -3.672
C 0.526 -1.112 -0.786
H 1.334 -1.840 -0.694
O -1.284 1.911 1.209
S 0.195 -1.016 -2.527
S -0.998 0.586 1.680
H 2.662 1.336 -0.133
O 0.025 -2.351 -3.017
H -2.110 -0.803 -2.100
C -1.060 0.599 3.443
N 2.385 0.403 -0.411
H -0.408 1.381 3.818
C 0.711 0.241 1.325
O -1.797 -0.514 1.212

CS(=O)(=O)C[C@H](N)Cc1ccccc1, C10H15NO2S

Vibrational wavenumbers, cm⁻¹: 30, 40, 52, 76, 111, 168, 200, 216, 257, 269, 299, 346, 352, 383, 412, 448, 464, 480, 501, 546, 600, 629, 710, 714, 763, 786, 845, 851, 861, 890, 912, 939, 969, 975, 989, 1007, 1012, 1019, 1036, 1050, 1100, 1135, 1158, 1173, 1186, 1199, 1226, 1235, 1255, 1296, 1331, 1340, 1353, 1362, 1372, 1386, 1422, 1438, 1464, 1464, 1482, 1490, 1533, 1632, 1653, 1662, 2947, 3036, 3058, 3063, 3092, 3122, 3163, 3168, 3177, 3178, 3188, 3197, 3208, 3496, 3582
Zero-point energy: 635.4 kJ/mol
Entropy at 298.15 K (vibrations below 60 cm^-1 counted as 60): 494.6 J/(mol K)
Rotational constants (GHz): 1.736, 0.253, 0.244

29
CS(=O)(=O)C[C@H](N)Cc1ccccc1
H -0.495 1.826 0.425
H -1.582 0.725 1.278
C 2.632 -0.374 3.307
H 3.454 -0.669 3.944
H 0.249 -0.004 -1.025
H -1.845 1.461 -1.491
C 1.805 0.804 1.376
C -1.836 0.375 -1.387
C 0.278 -0.395 2.785
S -1.811 -0.271 -3.042
H 1.148 -1.396 4.471
H 0.488 0.250 -3.287
O -1.520 -1.677 -2.986
C 1.337 -0.781 3.603
H 1.991 1.431 0.512
H -0.220 -1.819 0.504
C 2.865 0.421 2.189
H -0.583 1.602 -3.797
H -2.800 0.053 -0.989
H -0.730 -0.715 3.017
H -1.048 -2.075 -0.885
H 3.869 0.747 1.955
C -0.705 -0.108 -0.487
C 0.500 0.403 1.664
C -0.427 0.527 -3.802
N -0.978 -1.475 -0.072
C -0.630 0.793 0.750
O -2.995 0.188 -3.705
H -0.410 0.153 -4.823

CSC[C@H](N)CC(=O)O, C5H11NO2S

Vibrational wavenumbers, cm⁻¹: 48, 70, 86, 124, 175, 216, 250, 303, 337, 363, 420, 460, 542, 584, 709, 741, 793, 829, 852, 910, 941, 954, 974, 981, 1023, 1045, 1106, 1161, 1228, 1262, 1285, 1307, 1336, 1361, 1396, 1419, 1460, 1471, 1478, 1492, 1494, 1648, 1830, 3012, 3044, 3046, 3051, 3108, 3127, 3132, 3148, 3316, 3478, 3571
Zero-point energy: 439.6 kJ/mol
Entropy at 298.15 K (vibrations below 60 cm^-1 counted as 60): 422.7 J/(mol K)
Rotational constants (GHz): 2.835, 0.667, 0.652

20
CSC[C@H](N)CC(=O)O
N -0.104 1.291 -1.021
O 0.796 1.734 3.078
H 0.278 0.836 -1.844
H 0.579 -1.410 0.905
H 0.890 2.253 0.120
C -0.660 0.974 1.339
C 0.527 1.740 1.907
O 1.242 2.443 1.022
C -0.403 0.280 -0.000
H -1.300 -0.294 -0.251
H -1.199 -2.042 -1.761
H -0.122 -3.301 -2.376
S 1.158 -1.572 -1.413
H -1.480 1.687 1.217
H 1.681 -0.143 0.365
C -0.302 -2.619 -1.549
H -0.438 -3.198 -0.638
H -0.947 1.775 -1.302
C 0.770 -0.688 0.110
H -0.966 0.252 2.092